# Geometry and vibrations of C[Si](C)(C)C[C@H](N=O)[Si](C)(C)C, C8H21NOSi2 (computed, gas phase, Å, at the energy minimum)

Frequencies (harmonic, cm-1): 25, 35, 44, 87, 98, 132, 140, 148, 149, 153, 160, 165, 168, 183, 195, 200, 212, 213, 228, 232, 268, 280, 346, 357, 587, 612, 620, 672, 676, 683, 687, 701, 703, 705, 716, 748, 761, 768, 796, 822, 848, 864, 868, 870, 875, 885, 900, 1063, 1072, 1181, 1218, 1288, 1290, 1291, 1292, 1297, 1299, 1339, 1430, 1456, 1457, 1458, 1459, 1459, 1461, 1467, 1470, 1470, 1472, 1477, 1477, 1549, 3022, 3024, 3026, 3027, 3027, 3029, 3030, 3030, 3088, 3104, 3106, 3107, 3108, 3110, 3110, 3111, 3113, 3118, 3119, 3119, 3124
Zero-point energy: 7.465 eV
Entropy at 298.15 K (vibrations below 60 cm^-1 counted as 60): 595.1 J/(mol K)
Rotational constants (GHz): 1.076, 0.404, 0.366

33
C8H21NOSi2
C -0.4304 -0.4378 -0.4980
H 3.5284 1.9453 0.0476
H -3.1212 -1.2799 -2.2645
H 1.6113 -0.5836 2.8971
Si 2.2233 -0.1017 0.5377
H -2.0533 1.6586 -2.3555
H -3.4242 2.1050 -1.3384
H -1.7840 2.5221 -0.8413
H -3.2204 -2.1339 -0.7276
H -3.7453 0.6034 1.4863
C 2.9279 -1.1425 -0.8415
H -0.4269 -1.3910 0.0430
C 3.3730 1.3181 0.9265
O 0.4184 -0.0178 -2.5526
H 3.8907 -1.5618 -0.5437
H -4.4058 -0.8870 -1.1147
H 0.6573 1.4023 -0.6608
Si -2.2664 0.1294 -0.4235
C -2.6955 0.3233 1.3821
N -0.2293 -0.8094 -1.8944
H 2.9698 1.9488 1.7202
H 2.2685 -1.9743 -1.0947
H -2.5470 -0.6109 1.9255
C 1.9984 -1.1668 2.0599
C -2.3908 1.7549 -1.3228
H 4.3484 0.9548 1.2533
H 0.1112 1.0504 0.9677
H 2.9474 -1.6060 2.3716
C -3.3540 -1.1630 -1.2066
C 0.5379 0.5978 0.0673
H 3.0769 -0.5544 -1.7471
H -2.0981 1.0958 1.8660
H 1.3035 -1.9883 1.8760